Bond strengths (computed, isolated molecules, 298.15 K, some bonds left out, from a machine-learned potential, ±2 kJ/mol)

Sc1csc(Cc2ccccc2)n1

| bond | radicals formed | bond dissociation enthalpy (kJ/mol) |
| --- | --- | --- |
| C-H | Sc1csc([CH]c2ccccc2)n1 + [H] | 331.0 |
| S-H | [S]c1csc(Cc2ccccc2)n1 + [H] | 332.3 |
| C-C | [CH2]c1nc(S)cs1 + [c]1ccccc1 | 371.9 |
| C-S | [SH] + [c]1csc(Cc2ccccc2)n1 | 372.7 |
| C-H | Sc1csc(Cc2c[c]ccc2)n1 + [H] | 471.0 |
| C-H | Sc1csc(Cc2[c]cccc2)n1 + [H] | 472.3 |
| C-H | Sc1csc(Cc2cc[c]cc2)n1 + [H] | 472.7 |
| C-H | Sc1[c]sc(Cc2ccccc2)n1 + [H] | 498.2 |

COC1CCCC(C(F)(F)F)C1

| bond | radicals formed | bond dissociation enthalpy (kJ/mol) |
| --- | --- | --- |
| C-O | [CH3] + [O]C1CCCC(C(F)(F)F)C1 | 353.0 |
| C-O | C[O] + FC(F)(F)C1C[CH]CCC1 | 363.8 |
| C-H | CO[C]1CCCC(C(F)(F)F)C1 + [H] | 400.1 |
| C-H | [CH2]OC1CCCC(C(F)(F)F)C1 + [H] | 402.3 |
| C-H | COC1C[CH]CC(C(F)(F)F)C1 + [H] | 417.2 |
| C-H | COC1[CH]CCC(C(F)(F)F)C1 + [H] | 417.6 |
| C-H | COC1CCC[C](C(F)(F)F)C1 + [H] | 418.2 |
| C-H | COC1CC[CH]C(C(F)(F)F)C1 + [H] | 418.4 |
| C-H | COC1[CH]C(C(F)(F)F)CCC1 + [H] | 420.6 |
| C-C | COC1C[CH]CCC1 + F[C](F)F | 423.3 |
| C-F | COC1CCCC([C](F)F)C1 + [F] | 535.9 |

NC(=O)C=CC=Cc1ccc(F)c(Br)c1

| bond | radicals formed | bond dissociation enthalpy (kJ/mol) |
| --- | --- | --- |
| C-Br | NC(=O)C=CC=Cc1c[c]c(F)cc1 + [Br] | 343.3 |
| C-N | [NH2] + O=[C]C=CC=Cc1ccc(F)c(Br)c1 | 409.7 |
| C-H | NC(=O)C=[C]C=Cc1ccc(F)c(Br)c1 + [H] | 410.5 |
| C-H | NC(=O)C=C[C]=Cc1ccc(F)c(Br)c1 + [H] | 419.3 |
| C-C | N[C]=O + [CH]=CC=Cc1ccc(F)c(Br)c1 | 422.5 |
| C-H | NC(=O)C=CC=[C]c1ccc(F)c(Br)c1 + [H] | 445.5 |
| C-H | NC(=O)[C]=CC=Cc1ccc(F)c(Br)c1 + [H] | 464.4 |
| N-H | [NH]C(=O)C=CC=Cc1ccc(F)c(Br)c1 + [H] | 466.0 |
| C-H | NC(=O)C=CC=Cc1[c]cc(F)c(Br)c1 + [H] | 472.8 |
| C-H | NC(=O)C=CC=Cc1[c]c(Br)c(F)cc1 + [H] | 474.1 |
| C-H | NC(=O)C=CC=Cc1c[c]c(F)c(Br)c1 + [H] | 481.6 |
| C-C | [CH]=CC(N)=O + [CH]=Cc1ccc(F)c(Br)c1 | 494.5 |
| C-C | [CH]=CC=CC(N)=O + Fc1cc[c]cc1Br | 499.6 |
| C-F | NC(=O)C=CC=Cc1cc[c]c(Br)c1 + [F] | 525.5 |

OB(O)c1scc2c1N(CNc1cnsn1)CCC2

| bond | radicals formed | bond dissociation enthalpy (kJ/mol) |
| --- | --- | --- |
| C-N | OB(O)c1scc2c1[N]CCC2 + [CH2]Nc1cnsn1 | 279.6 |
| C-N | [CH2]N1CCCc2csc(B(O)O)c21 + [NH]c1cnsn1 | 302.0 |
| C-H | OB(O)c1scc2c1N(CNc1cnsn1)CC[CH]2 + [H] | 372.4 |
| C-H | OB(O)c1scc2c1N(CNc1cnsn1)[CH]CC2 + [H] | 374.6 |
| C-H | OB(O)c1scc2c1N([CH]Nc1cnsn1)CCC2 + [H] | 386.4 |
| N-H | OB(O)c1scc2c1N(C[N]c1cnsn1)CCC2 + [H] | 396.7 |
| C-H | OB(O)c1scc2c1N(CNc1cnsn1)C[CH]C2 + [H] | 419.6 |
| O-H | [O]B(O)c1scc2c1N(CNc1cnsn1)CCC2 + [H] | 429.9 |
| C-N | [NH]CN1CCCc2csc(B(O)O)c21 + [c]1cnsn1 | 450.1 |
| C-H | OB(O)c1scc2c1N(CNc1[c]nsn1)CCC2 + [H] | 470.4 |
| C-H | OB(O)c1s[c]c2c1N(CNc1cnsn1)CCC2 + [H] | 489.7 |
| C-B | O[B]O + [c]1scc2c1N(CNc1cnsn1)CCC2 | 493.7 |
| B-O | [OH] + O[B]c1scc2c1N(CNc1cnsn1)CCC2 | 614.8 |

COC(=C=O)CC1CCC1

| bond | radicals formed | bond dissociation enthalpy (kJ/mol) |
| --- | --- | --- |
| C-O | [CH3] + [O]C(=C=O)CC1CCC1 | 194.1 |
| C-C | [CH2]C(=C=O)OC + [CH]1CCC1 | 293.6 |
| C-O | C[O] + O=C=[C]CC1CCC1 | 325.0 |
| C-H | COC(=C=O)[CH]C1CCC1 + [H] | 326.9 |
| C-C | CO[C]=C=O + [CH2]C1CCC1 | 343.4 |
| C-H | [CH2]OC(=C=O)CC1CCC1 + [H] | 406.1 |
| C-H | COC(=C=O)C[C]1CCC1 + [H] | 413.6 |
| C-H | COC(=C=O)CC1C[CH]C1 + [H] | 418.4 |
| C-H | COC(=C=O)CC1[CH]CC1 + [H] | 420.1 |

CN(C)C(N)C(=O)NCCN

| bond | radicals formed | bond dissociation enthalpy (kJ/mol) |
| --- | --- | --- |
| C-N | C[N]C + N[CH]C(=O)NCCN | 275.5 |
| C-C | [CH2]NC(=O)C(N)N(C)C + [CH2]N | 316.7 |
| C-N | CN(C)[CH]C(=O)NCCN + [NH2] | 327.5 |
| C-N | [CH3] + C[N]C(N)C(=O)NCCN | 331.0 |
| C-C | CN(C)[CH]N + NCCN[C]=O | 341.1 |
| C-H | CN(C)[C](N)C(=O)NCCN + [H] | 349.8 |
| C-N | [CH2]CNC(=O)C(N)N(C)C + [NH2] | 361.3 |
| C-H | CN(C)C(N)C(=O)NC[CH]N + [H] | 377.6 |
| C-H | CN(C)C(N)C(=O)N[CH]CN + [H] | 380.9 |
| C-H | [CH2]N(C)C(N)C(=O)NCCN + [H] | 390.3 |
| N-H | CN(C)C(N)C(=O)NCC[NH] + [H] | 411.2 |
| C-N | CN(C)C(N)[C]=O + [NH]CCN | 415.7 |
| C-N | CN(C)C(N)C([NH])=O + [CH2]CN | 416.3 |
| N-H | CN(C)C([NH])C(=O)NCCN + [H] | 419.6 |
| N-H | CN(C)C(N)C(=O)[N]CCN + [H] | 456.8 |

O=CC1CN(Cl)CCO1

| bond | radicals formed | bond dissociation enthalpy (kJ/mol) |
| --- | --- | --- |
| Cl-N | O=CC1C[N]CCO1 + [Cl] | 244.0 |
| C-C | [CH]=O + ClN1C[CH]OCC1 | 334.4 |
| C-H | O=[C]C1CN(Cl)CCO1 + [H] | 378.1 |
| C-H | O=CC1CN(Cl)C[CH]O1 + [H] | 412.4 |

C=CC1CC1CO

| bond | radicals formed | bond dissociation enthalpy (kJ/mol) |
| --- | --- | --- |
| C-O | [CH2]C1CC1C=C + [OH] | 380.9 |
| C-H | C=CC1CC1[CH]O + [H] | 396.8 |
| C-C | C=CC1[CH]C1 + [CH2]O | 399.3 |
| C-H | C=C[C]1CC1CO + [H] | 400.2 |
| C-H | C=CC1C[C]1CO + [H] | 445.3 |
| C-H | C=[C]C1CC1CO + [H] | 446.3 |
| O-H | C=CC1CC1C[O] + [H] | 446.5 |
| C-H | C=CC1[CH]C1CO + [H] | 457.2 |
| C-C | [CH]=C + OCC1[CH]C1 | 461.4 |
| C-H | [CH]=CC1CC1CO + [H] | 467.0 |